Distorted molecules: calculated positions (Å) and forces (kJ/mol/Å, ±0.9); atoms in the order of the SMILES, hydrogens last

## N=C(CN)CS

Energy above the relaxed shape: 23.7 kJ/mol

{"atoms": ["N", "C", "C", "N", "C", "S", "H", "H", "H", "H", "H", "H", "H", "H"],
 "positions": [[-1.449, -0.824, 0.364], [-0.316, -0.317, 0.392], [0.77, -0.336, -0.663], [0.257, -0.816, -1.937], [-0.001, 0.434, 1.651], [-0.207, 2.225, 1.406], [-1.498, -1.317, -0.646], [1.549, -1.02, -0.32], [1.22, 0.66, -0.706], [1.009, -1.135, -2.529], [-0.217, -0.072, -2.431], [-0.644, 0.094, 2.457], [1.042, 0.307, 1.941], [-1.511, 2.162, 1.117]],
 "forces": [[-170.1, -238.2, -350.5], [166.1, 118.0, 100.0], [-15.5, -9.9, -10.5], [-4.2, 1.9, 1.5], [42.5, 24.4, 7.3], [3.5, 1.0, 2.1], [-19.6, 104.8, 242.1], [-1.3, -1.3, 2.0], [-3.8, 0.3, 2.9], [-0.9, -2.1, 0.2], [0.4, -1.0, 0.7], [0.6, -1.1, -2.9], [3.5, 4.0, 5.5], [-1.3, -0.9, -0.4]]}

## C#CCN(O)C(=O)O

Energy above the relaxed shape: 111.7 kJ/mol

{"atoms": ["C", "C", "C", "N", "O", "C", "O", "O", "H", "H", "H", "H", "H"],
 "positions": [[-1.415, -1.552, 1.572], [-1.205, -0.932, 0.492], [-1.058, -0.165, -0.712], [-0.034, 0.916, -0.563], [-0.455, 1.911, 0.273], [1.334, 0.515, -0.238], [1.989, 1.159, 0.437], [1.612, -0.578, -0.98], [-1.626, -2.064, 2.421], [-0.703, -0.793, -1.531], [-1.869, 0.335, -1.116], [0.297, 2.053, 0.771], [2.649, -0.714, -0.705]],
 "forces": [[120.4, 341.1, -591.1], [-164.1, -257.7, 465.3], [298.6, 17.4, -28.6], [167.7, -207.8, -104.9], [-277.5, 21.7, -80.5], [-646.8, -226.7, -450.8], [386.7, 267.8, 345.7], [453.1, -12.7, 172.4], [-31.7, -109.2, 181.0], [13.8, -4.1, 15.5], [-206.6, 72.8, -9.3], [233.7, 90.3, 206.6], [-347.1, 6.9, -121.5]]}